Calculated proton affinities of CC(=O)OC1CC(S(C)(=O)=O)CO1 (isolated molecules, 298.15 K, machine-learned potential, ±0.6 kcal/mol):

| ion formed | atom | proton affinity (kcal/mol) |
| --- | --- | --- |
| CC(=[OH+])OC1CC(S(C)(=O)=O)CO1 | O | 209.7 |
| CC(=O)OC1CC(S(C)(=O)=[OH+])CO1 | O | 203.6 |
| CC(=O)[OH+]C1CC(S(C)(=O)=O)CO1 | O | 201.3 |